Electron affinities of radicals (computed, isolated molecules, 298.15 K, from a machine-learned potential, ±1.9 kJ/mol):

radical: anion, electron affinity (kJ/mol)
CN=C(C[NH])OC: CN=C(C[NH-])OC, 107.5
C=C([O])CC: C=C([O-])CC, 176.2
CN(C)CC(C)(C)[O]: CN(C)CC(C)(C)[O-], 197.5
O=C[CH]C(O)=CCF: O=C[CH-]C(O)=CCF, 244.1
[O]C(=CCF)CC=O: O=CCC([O-])=CCF, 256.5